Calculated positions (nm), molecules relaxed and distorted. Atoms in the order of the SMILES, hydrogens last

**C=CCC(=O)NCc1ccc(F)cc1**

Relaxed:
atom	x (nm)	y (nm)	z (nm)
C1	-0.0588	0.1908	-0.3430
C2	-0.0185	0.2200	-0.2193
C3	-0.1099	0.2634	-0.1091
C4	-0.1262	0.1613	0.0029
O5	-0.1421	0.1951	0.1191
N6	-0.1269	0.0319	-0.0373
C7	-0.1389	-0.0774	0.0574
C8	-0.0054	-0.1287	0.1049
C9	0.0702	-0.0538	0.1955
C10	0.1946	-0.0986	0.2378
C11	0.2421	-0.2189	0.1885
F12	0.3623	-0.2627	0.2294
C13	0.1701	-0.2957	0.0991
C14	0.0455	-0.2493	0.0578
H15	-0.1630	0.1994	-0.3713
H16	0.0111	0.1594	-0.4190
H17	0.0866	0.2108	-0.1943
H18	-0.0739	0.3544	-0.0615
H19	-0.2095	0.2839	-0.1488
H20	-0.1006	0.0122	-0.1323
H21	-0.1971	-0.0397	0.1412
H22	-0.1949	-0.1579	0.0100
H23	0.0307	0.0400	0.2323
H24	0.2543	-0.0424	0.3081
H25	0.2108	-0.3893	0.0636
H26	-0.0125	-0.3083	-0.0119

49.9 kJ/mol higher:
atom	x (nm)	y (nm)	z (nm)
C1	-0.0559	0.1875	-0.3401
C2	-0.0177	0.2206	-0.2186
C3	-0.1065	0.2659	-0.1122
C4	-0.1282	0.1608	0.0029
O5	-0.1404	0.1946	0.1172
N6	-0.1280	0.0313	-0.0343
C7	-0.1414	-0.0792	0.0558
C8	-0.0065	-0.1298	0.1052
C9	0.0728	-0.0519	0.1945
C10	0.1929	-0.1011	0.2365
C11	0.2396	-0.2187	0.1908
F12	0.3631	-0.2624	0.2300
C13	0.1690	-0.2952	0.0999
C14	0.0400	-0.2505	0.0561
H15	-0.1642	0.1980	-0.3691
H16	0.0128	0.1597	-0.4195
H17	0.0841	0.2071	-0.1939
H18	-0.0759	0.3526	-0.0637
H19	-0.2099	0.2849	-0.1476
H20	-0.0992	0.0129	-0.1287
H21	-0.1988	-0.0422	0.1403
H22	-0.1921	-0.1569	0.0090
H23	0.0307	0.0425	0.2330
H24	0.2544	-0.0390	0.3036
H25	0.2109	-0.3907	0.0585
H26	-0.0076	-0.3104	-0.0185

**N[C@@](O)(Cc1cccs1)c1ccco1**

Relaxed:
atom	x (nm)	y (nm)	z (nm)
N1	-0.0917	0.1382	0.2345
C2	-0.0687	0.0783	0.1061
O3	-0.1837	0.0959	0.0241
C4	0.0534	0.1469	0.0421
C5	0.0810	0.0993	-0.0967
C6	0.0341	0.1521	-0.2143
C7	0.0753	0.0788	-0.3289
C8	0.1529	-0.0286	-0.2964
S9	0.1756	-0.0413	-0.1272
C10	-0.0447	-0.0689	0.1229
C11	-0.1187	-0.1779	0.0907
C12	-0.0403	-0.2917	0.1284
C13	0.0748	-0.2426	0.1800
O14	0.0741	-0.1066	0.1777
H15	-0.1698	0.0924	0.2797
H16	-0.1161	0.2357	0.2221
H17	-0.1600	0.0698	-0.0657
H18	0.0322	0.2539	0.0392
H19	0.1389	0.1310	0.1075
H20	-0.0264	0.2416	-0.2177
H21	0.0492	0.1049	-0.4304
H22	0.1981	-0.1006	-0.3625
H23	-0.2164	-0.1766	0.0459
H24	-0.0662	-0.3956	0.1182
H25	0.1630	-0.2882	0.2209

175.4 kJ/mol higher:
atom	x (nm)	y (nm)	z (nm)
N1	-0.0917	0.1382	0.2345
C2	-0.0687	0.0783	0.1061
O3	-0.1837	0.0959	0.0241
C4	0.0534	0.1469	0.0421
C5	0.0904	0.0887	-0.0733
C6	0.0341	0.1521	-0.2143
C7	0.0753	0.0788	-0.3289
C8	0.1529	-0.0286	-0.2964
S9	0.1756	-0.0413	-0.1272
C10	-0.0447	-0.0689	0.1229
C11	-0.1187	-0.1779	0.0907
C12	-0.0403	-0.2917	0.1284
C13	0.0748	-0.2426	0.1800
O14	0.0741	-0.1066	0.1777
H15	-0.1698	0.0924	0.2797
H16	-0.1161	0.2357	0.2221
H17	-0.1600	0.0698	-0.0657
H18	0.0322	0.2539	0.0392
H19	0.1389	0.1310	0.1075
H20	-0.0264	0.2416	-0.2177
H21	0.0492	0.1049	-0.4304
H22	0.1981	-0.1006	-0.3625
H23	-0.2164	-0.1766	0.0459
H24	-0.0662	-0.3956	0.1182
H25	0.1630	-0.2882	0.2209

**CSCOC(=S)CCC(=O)O**

Relaxed:
atom	x (nm)	y (nm)	z (nm)
C1	0.1222	-0.3887	-0.0251
S2	0.0519	-0.3375	0.1326
C3	-0.0561	-0.2090	0.0745
O4	0.0226	-0.0957	0.0330
C5	-0.0426	0.0113	-0.0125
S6	-0.2045	0.0245	-0.0259
C7	0.0580	0.1164	-0.0519
C8	-0.0010	0.2536	-0.0763
C9	-0.0510	0.3162	0.0510
O10	-0.0236	0.2793	0.1622
O11	-0.1288	0.4232	0.0266
H12	0.0439	-0.4221	-0.0927
H13	0.1788	-0.3074	-0.0699
H14	0.1893	-0.4716	-0.0044
H15	-0.1166	-0.2423	-0.0096
H16	-0.1215	-0.1793	0.1561
H17	0.1078	0.0805	-0.1422
H18	0.1333	0.1202	0.0268
H19	0.0753	0.3203	-0.1170
H20	-0.0828	0.2503	-0.1479
H21	-0.1546	0.4581	0.1130

30.4 kJ/mol higher:
atom	x (nm)	y (nm)	z (nm)
C1	0.1215	-0.3895	-0.0257
S2	0.0534	-0.3359	0.1355
C3	-0.0528	-0.2083	0.0738
O4	0.0190	-0.0940	0.0361
C5	-0.0420	0.0130	-0.0131
S6	-0.2027	0.0240	-0.0275
C7	0.0582	0.1176	-0.0539
C8	0.0008	0.2518	-0.0770
C9	-0.0494	0.3135	0.0560
O10	-0.0212	0.2786	0.1624
O11	-0.1270	0.4263	0.0270
H12	0.0397	-0.4208	-0.0913
H13	0.1756	-0.3056	-0.0757
H14	0.1901	-0.4704	-0.0035
H15	-0.1145	-0.2393	-0.0086
H16	-0.1213	-0.1796	0.1560
H17	0.1054	0.0796	-0.1426
H18	0.1340	0.1216	0.0263
H19	0.0747	0.3210	-0.1172
H20	-0.0847	0.2518	-0.1449
H21	-0.1540	0.4556	0.1166